Reaction thermochemistry (computed, gas phase, 298.15 K, ±0.5 to 1.1 kcal/mol):

{"reaction": "CC(=O)OC1CCN(C=O)CC1 + ClCl = CC(=O)OC1CCN(C=O)CC1Cl + Cl", "type": "chlorination of a saturated carbon", "delta_h_kcal_per_mol": -29.5, "gibbs_energy_of_reaction_kcal_per_mol": -28.9}
{"reaction": "CC(=O)OC1CCN(C=O)CC1 + ClCl = CC(=O)OC1CCN(C=O)C(Cl)C1 + Cl", "type": "chlorination of a saturated carbon", "delta_h_kcal_per_mol": -31.3, "gibbs_energy_of_reaction_kcal_per_mol": -30.7}
{"reaction": "CC(=O)OC1CCN(C=O)CC1 + OO = CC(=O)OC1CCN(C(=O)O)CC1 + O", "type": "oxidation of the C(=O)-H group with hydrogen peroxide", "delta_h_kcal_per_mol": -82.0, "gibbs_energy_of_reaction_kcal_per_mol": -80.6}
{"reaction": "CC(=O)OC1CCN(C=O)CC1 + C = CC + O=COC1CCN(C=O)CC1", "type": "exchange of groups with methane", "delta_h_kcal_per_mol": 10.1, "gibbs_energy_of_reaction_kcal_per_mol": 9.9}
{"reaction": "CC(=O)OC1CCN(C=O)CC1 + O = CC(=O)O + O=CN1CCC(O)CC1", "type": "hydrolysis of the C(=O)-O bond", "delta_h_kcal_per_mol": 4.1, "gibbs_energy_of_reaction_kcal_per_mol": 2.5}
{"reaction": "CC(=O)c1cccc(S(=O)(=O)NCS(C)(=O)=O)c1 + ClCl = CC(=O)c1cccc(S(=O)(=O)NC(Cl)S(C)(=O)=O)c1 + Cl", "type": "chlorination of a saturated carbon", "delta_h_kcal_per_mol": -25.8, "gibbs_energy_of_reaction_kcal_per_mol": -24.7}
{"reaction": "CC(=O)c1cccc(S(=O)(=O)NCS(C)(=O)=O)c1 + C = CC=O + Cc1cccc(S(=O)(=O)NCS(C)(=O)=O)c1", "type": "exchange of groups with methane", "delta_h_kcal_per_mol": 9.0, "gibbs_energy_of_reaction_kcal_per_mol": 6.0}
{"reaction": "CC(=O)c1cccc(S(=O)(=O)NCS(C)(=O)=O)c1 + O[N+](=O)[O-] = CC(=O)c1cc(S(=O)(=O)NCS(C)(=O)=O)ccc1[N+](=O)[O-] + O", "type": "nitration of the aromatic ring with nitric acid", "delta_h_kcal_per_mol": -21.9, "gibbs_energy_of_reaction_kcal_per_mol": -20.5}
{"reaction": "CC(=O)c1cccc(S(=O)(=O)NCS(C)(=O)=O)c1 + C#N = CC(O)(C#N)c1cccc(S(=O)(=O)NCS(C)(=O)=O)c1", "type": "addition of hydrogen cyanide to the carbonyl group", "delta_h_kcal_per_mol": -9.4, "gibbs_energy_of_reaction_kcal_per_mol": 3.2}
{"reaction": "CC(=O)c1cccc(S(=O)(=O)NCS(C)(=O)=O)c1 + ClCl = CC(=O)c1cccc(S(=O)(=O)NCS(C)(=O)=O)c1Cl + Cl", "type": "chlorination of the aromatic ring", "delta_h_kcal_per_mol": -21.8, "gibbs_energy_of_reaction_kcal_per_mol": -20.7}
{"reaction": "CC(=O)c1cccc(S(=O)(=O)NCS(C)(=O)=O)c1 + ClCl = CC(=O)c1ccc(Cl)c(S(=O)(=O)NCS(C)(=O)=O)c1 + Cl", "type": "chlorination of the aromatic ring", "delta_h_kcal_per_mol": -26.8, "gibbs_energy_of_reaction_kcal_per_mol": -25.7}
{"reaction": "CC(=O)c1cccc(S(=O)(=O)NCS(C)(=O)=O)c1 + ClCl = CS(=O)(=O)CNS(=O)(=O)c1cccc(C(=O)CCl)c1 + Cl", "type": "chlorination of a saturated carbon", "delta_h_kcal_per_mol": -24.4, "gibbs_energy_of_reaction_kcal_per_mol": -23.1}
{"reaction": "CC(=O)c1cccc(S(=O)(=O)NCS(C)(=O)=O)c1 + O[N+](=O)[O-] = CC(=O)c1cccc(S(=O)(=O)NCS(C)(=O)=O)c1[N+](=O)[O-] + O", "type": "nitration of the aromatic ring with nitric acid", "delta_h_kcal_per_mol": -18.3, "gibbs_energy_of_reaction_kcal_per_mol": -16.2}
{"reaction": "COc1ccc(C(C)C#N)cc1 + ClCl = COc1ccc(C(C)(Cl)C#N)cc1 + Cl", "type": "chlorination of a saturated carbon", "delta_h_kcal_per_mol": -25.5, "gibbs_energy_of_reaction_kcal_per_mol": -24.5}
{"reaction": "COc1ccc(C(C)C#N)cc1 + O[N+](=O)[O-] = COc1ccc(C(C)C#N)cc1[N+](=O)[O-] + O", "type": "nitration of the aromatic ring with nitric acid", "delta_h_kcal_per_mol": -24.2, "gibbs_energy_of_reaction_kcal_per_mol": -22.8}
{"reaction": "COc1ccc(C(C)C#N)cc1 + O[N+](=O)[O-] = COc1ccc(C(C)C#N)c([N+](=O)[O-])c1 + O", "type": "nitration of the aromatic ring with nitric acid", "delta_h_kcal_per_mol": -27.6, "gibbs_energy_of_reaction_kcal_per_mol": -25.7}
{"reaction": "COc1ccc(C(C)C#N)cc1 + ClCl = COc1ccc(C(C#N)CCl)cc1 + Cl", "type": "chlorination of a saturated carbon", "delta_h_kcal_per_mol": -26.7, "gibbs_energy_of_reaction_kcal_per_mol": -26.1}
{"reaction": "COc1ccc(C(C)C#N)cc1 + ClCl = COc1ccc(C(C)C#N)c(Cl)c1 + Cl", "type": "chlorination of the aromatic ring", "delta_h_kcal_per_mol": -29.5, "gibbs_energy_of_reaction_kcal_per_mol": -28.8}
{"reaction": "COc1ccc(C(C)C#N)cc1 + ClCl = COc1ccc(C(C)C#N)cc1Cl + Cl", "type": "chlorination of the aromatic ring", "delta_h_kcal_per_mol": -27.4, "gibbs_energy_of_reaction_kcal_per_mol": -26.8}
{"reaction": "COc1ccc(C(C)C#N)cc1 + O = COc1ccc(C(C)C(N)=O)cc1", "type": "addition of water to the C≡N bond", "delta_h_kcal_per_mol": -18.0, "gibbs_energy_of_reaction_kcal_per_mol": -6.6}
{"reaction": "COc1ccc(C(C)C#N)cc1 + C = CCC#N + COc1ccc(C)cc1", "type": "exchange of groups with methane", "delta_h_kcal_per_mol": 3.0, "gibbs_energy_of_reaction_kcal_per_mol": 0.1}
{"reaction": "C#CC(C)CCN + ClCl = C#CC(CCl)CCN + Cl", "type": "chlorination of a saturated carbon", "delta_h_kcal_per_mol": -27.6, "gibbs_energy_of_reaction_kcal_per_mol": -27.5}
{"reaction": "C#CC(C)CCN + [H][H] = C=CC(C)CCN", "type": "hydrogenation of the C#C bond to C=C", "delta_h_kcal_per_mol": -39.9, "gibbs_energy_of_reaction_kcal_per_mol": -31.0}
{"reaction": "C#CC(C)CCN + ClCl = C#CC(C)(Cl)CCN + Cl", "type": "chlorination of a saturated carbon", "delta_h_kcal_per_mol": -28.7, "gibbs_energy_of_reaction_kcal_per_mol": -28.1}
{"reaction": "C#CC(C)CCN + C = C#CC + CCCCN", "type": "exchange of groups with methane", "delta_h_kcal_per_mol": 3.9, "gibbs_energy_of_reaction_kcal_per_mol": 2.3}
{"reaction": "NC=COCCCO = NC=COCCC=O + [H][H]", "type": "loss of hydrogen from the alcohol", "delta_h_kcal_per_mol": 18.8, "gibbs_energy_of_reaction_kcal_per_mol": 9.4}
{"reaction": "NC=COCCCO + O = NC(O)COCCCO", "type": "addition of water to the C=C bond", "delta_h_kcal_per_mol": -10.8, "gibbs_energy_of_reaction_kcal_per_mol": 0.9}
{"reaction": "NC=COCCCO = C=CCOC=CN + O", "type": "loss of water", "delta_h_kcal_per_mol": 10.8, "gibbs_energy_of_reaction_kcal_per_mol": -0.2}
{"reaction": "NC=COCCCO + C = CCO + CCOC=CN", "type": "exchange of groups with methane", "delta_h_kcal_per_mol": 4.1, "gibbs_energy_of_reaction_kcal_per_mol": 1.2}
{"reaction": "NC=COCCCO + BrBr = NC(Br)C(Br)OCCCO", "type": "addition of bromine to the C=C bond", "delta_h_kcal_per_mol": -27.1, "gibbs_energy_of_reaction_kcal_per_mol": -14.9}
{"reaction": "NC=COCCCO + C=CC=C = NC1CC=CCC1OCCCO", "type": "Diels-Alder reaction with 1,3-butadiene", "delta_h_kcal_per_mol": -36.6, "gibbs_energy_of_reaction_kcal_per_mol": -21.8}
{"reaction": "NC=COCCCO + Br = NCC(Br)OCCCO", "type": "addition of hydrogen bromide to the C=C bond", "delta_h_kcal_per_mol": -15.8, "gibbs_energy_of_reaction_kcal_per_mol": -5.0}
{"reaction": "NC=COCCCO + Cl = NCC(Cl)OCCCO", "type": "addition of hydrogen chloride to the C=C bond", "delta_h_kcal_per_mol": -13.2, "gibbs_energy_of_reaction_kcal_per_mol": -2.8}
{"reaction": "C=CCOC(C#N)C=C + ClCl = C=CC(Cl)OC(C#N)C=C + Cl", "type": "chlorination of a saturated carbon", "delta_h_kcal_per_mol": -32.2, "gibbs_energy_of_reaction_kcal_per_mol": -31.6}
{"reaction": "C=CCOC(C#N)C=C + ClCl = C=CCOC(Cl)(C#N)C=C + Cl", "type": "chlorination of a saturated carbon", "delta_h_kcal_per_mol": -28.1, "gibbs_energy_of_reaction_kcal_per_mol": -27.6}
{"reaction": "C=CCOC(C#N)C=C + Cl = C=CCOC(C#N)C(C)Cl", "type": "addition of hydrogen chloride to the C=C bond", "delta_h_kcal_per_mol": -17.4, "gibbs_energy_of_reaction_kcal_per_mol": -6.5}
{"reaction": "C=CCOC(C#N)C=C + BrBr = C=CC(C#N)OCC(Br)CBr", "type": "addition of bromine to the C=C bond", "delta_h_kcal_per_mol": -28.9, "gibbs_energy_of_reaction_kcal_per_mol": -17.0}
{"reaction": "C=CCOC(C#N)C=C + O = C=CCOC(C#N)C(C)O", "type": "addition of water to the C=C bond", "delta_h_kcal_per_mol": -15.7, "gibbs_energy_of_reaction_kcal_per_mol": -4.3}
{"reaction": "C=CCOC(C#N)C=C + C = C=C + C=CCOC(C)C#N", "type": "exchange of groups with methane", "delta_h_kcal_per_mol": 2.5, "gibbs_energy_of_reaction_kcal_per_mol": 1.7}
{"reaction": "C=CCOC(C#N)C=C + [H][H] = C=CCOC(C#N)CC", "type": "hydrogenation of the C=C bond", "delta_h_kcal_per_mol": -32.9, "gibbs_energy_of_reaction_kcal_per_mol": -24.2}
{"reaction": "C=CCOC(C#N)C=C + Br = C=CC(C#N)OCC(C)Br", "type": "addition of hydrogen bromide to the C=C bond", "delta_h_kcal_per_mol": -19.3, "gibbs_energy_of_reaction_kcal_per_mol": -8.6}